Conformers, calculated (isolated molecules, atoms numbered as in the SMILES, hydrogens last, ±0.4 kJ/mol)

O=C[C@@H]1COC(=O)[C@@H]1CO:

conformer,shape,ΔE (kJ/mol)
1,O1-C2-C3-C4 -7°; C6-C8-C9-O10 -54°; C8-C9-O10-H18 74°,0.00
2,O1-C2-C3-C4 1°; C6-C8-C9-O10 66°; C8-C9-O10-H18 -57°; hydrogen bond O10-H···O7 2.08 Å,2.90
3,O1-C2-C3-C4 -169°; C6-C8-C9-O10 -178°; C8-C9-O10-H18 77°; hydrogen bond O10-H···O1 2.12 Å,5.80
4,O1-C2-C3-C4 42°; C6-C8-C9-O10 -57°; C8-C9-O10-H18 -79°; hydrogen bond O10-H···O1 2.02 Å,6.32
5,O1-C2-C3-C4 96°; C6-C8-C9-O10 68°; C8-C9-O10-H18 -64°; hydrogen bond O10-H···O7 2.20 Å,7.66

O=C[C@@H]1COC(=O)[C@H]1CO:

conformer,shape,ΔE (kJ/mol)
1,O1-C2-C3-C4 115°; C6-C8-C9-O10 57°; C8-C9-O10-H18 -78°,0.00
2,O1-C2-C3-C4 -122°; C6-C8-C9-O10 -65°; C8-C9-O10-H18 56°; hydrogen bond O10-H···O7 2.12 Å,1.59
3,O1-C2-C3-C4 129°; C6-C8-C9-O10 65°; C8-C9-O10-H18 -167°,5.05
4,O1-C2-C3-C4 119°; C6-C8-C9-O10 167°; C8-C9-O10-H18 50°,7.02
5,O1-C2-C3-C4 -130°; C6-C8-C9-O10 64°; C8-C9-O10-H18 -167°,9.66

Cc1nnnc(N)c1NC(=O)c1c(N)cccc1C#CC(F)F:

conformer,shape,ΔE (kJ/mol)
1,N5-C6-N7-H27 -10°; C6-C8-N9-C10 -43°; C8-N9-C10-O11 -4°; N9-C10-C12-C13 146°; C12-C13-N14-H30 167°; hydrogen bond N7-H···O11 1.91 Å; hydrogen bond N14-H···O11 1.95 Å,0.00
2,N5-C6-N7-H27 146°; C6-C8-N9-C10 43°; C8-N9-C10-O11 3°; N9-C10-C12-C13 -150°; C12-C13-N14-H30 -24°; hydrogen bond N7-H···O11 1.90 Å; hydrogen bond N14-H···O11 1.92 Å,2.34
3,N5-C6-N7-H27 -155°; C6-C8-N9-C10 -121°; C8-N9-C10-O11 0°; N9-C10-C12-C13 142°; C12-C13-N14-H30 166°; hydrogen bond N14-H···O11 1.94 Å,7.19
4,N5-C6-N7-H27 -153°; C6-C8-N9-C10 -129°; C8-N9-C10-O11 1°; N9-C10-C12-C13 126°; C12-C13-N14-H30 32°; hydrogen bond N14-H···O11 2.09 Å,9.21
5,N5-C6-N7-H27 9°; C6-C8-N9-C10 63°; C8-N9-C10-O11 -176°; N9-C10-C12-C13 -115°; C12-C13-N14-H30 -169°; hydrogen bond N14-H···O11 2.22 Å,14.34

CSC/C=N/CC(C)C:

conformer,shape,ΔE (kJ/mol)
1,C1-S2-C3-C4 -75°; S2-C3-C4-N5 103°; C4-N5-C6-C7 114°; N5-C6-C7-C8 167°,0.00
2,C1-S2-C3-C4 -69°; S2-C3-C4-N5 106°; C4-N5-C6-C7 115°; N5-C6-C7-C8 59°,0.26
3,C1-S2-C3-C4 -69°; S2-C3-C4-N5 110°; C4-N5-C6-C7 -119°; N5-C6-C7-C8 178°,1.48
4,C1-S2-C3-C4 75°; S2-C3-C4-N5 -103°; C4-N5-C6-C7 -114°; N5-C6-C7-C8 -56°,2.24
5,C1-S2-C3-C4 73°; S2-C3-C4-N5 -114°; C4-N5-C6-C7 -128°; N5-C6-C7-C8 65°,2.77

C=C[C@@H](S/C=C\Oc1ccccc1)C1CC1:

conformer,shape,ΔE (kJ/mol)
1,C1-C2-C3-S4 117°; C2-C3-S4-C5 -61°; C3-S4-C5-C6 -167°; C5-C6-O7-C8 151°; C6-O7-C8-C9 153°,0.00
2,C1-C2-C3-S4 -125°; C2-C3-S4-C5 63°; C3-S4-C5-C6 162°; C5-C6-O7-C8 153°; C6-O7-C8-C9 -26°,2.87
3,C1-C2-C3-S4 117°; C2-C3-S4-C5 -64°; C3-S4-C5-C6 -161°; C5-C6-O7-C8 151°; C6-O7-C8-C9 156°,2.97
4,C1-C2-C3-S4 -117°; C2-C3-S4-C5 51°; C3-S4-C5-C6 160°; C5-C6-O7-C8 -145°; C6-O7-C8-C9 27°,4.19
5,C1-C2-C3-S4 112°; C2-C3-S4-C5 -60°; C3-S4-C5-C6 -49°; C5-C6-O7-C8 -153°; C6-O7-C8-C9 32°,4.82

COC[SiH2]Cc1ccc([N+](=O)[O-])cc1:

conformer,shape,ΔE (kJ/mol)
1,C1-O2-C3-Si4 -179°; O2-C3-Si4-C5 52°; C3-Si4-C5-C6 56°; Si4-C5-C6-C7 89°; C8-C9-N10-O11 0°,0.00
2,C1-O2-C3-Si4 -178°; O2-C3-Si4-C5 53°; C3-Si4-C5-C6 54°; Si4-C5-C6-C7 86°; C8-C9-N10-O11 -179°,0.07
3,C1-O2-C3-Si4 -180°; O2-C3-Si4-C5 56°; C3-Si4-C5-C6 -178°; Si4-C5-C6-C7 -86°; C8-C9-N10-O11 0°,6.12
4,C1-O2-C3-Si4 178°; O2-C3-Si4-C5 174°; C3-Si4-C5-C6 55°; Si4-C5-C6-C7 83°; C8-C9-N10-O11 -180°,8.67
5,C1-O2-C3-Si4 180°; O2-C3-Si4-C5 -65°; C3-Si4-C5-C6 65°; Si4-C5-C6-C7 -97°; C8-C9-N10-O11 -179°,8.84